Bonds broken and formed (computed, isolated molecules, 298.15 K, bond dissociation enthalpies in kJ/mol, from a machine-learned potential, ±2 kJ/mol)

O=CC1CCC(=O)C(C(F)(F)F)C1 + ClCl -> O=CC1CC(Cl)C(=O)C(C(F)(F)F)C1 + Cl
Broken: C-H in O=CC1CCC(=O)C(C(F)(F)F)C1 386.9, Cl-Cl in ClCl 242.0
Formed: C-Cl in O=CC1CC(Cl)C(=O)C(C(F)(F)F)C1 313.9, H-Cl in Cl 431.1
ΔH = 628.9 - 745.0 = -116.1 kJ/mol

O=CC1CCC(=O)C(C=O)C1 + CCl -> CC(=O)C1CC(C=O)CCC1=O + Cl
Broken: C-H in O=CC1CCC(=O)C(C=O)C1 380.1, C-Cl in CCl 349.7
Formed: C-C in CC(=O)C1CC(C=O)CCC1=O 363.7, H-Cl in Cl 431.1
ΔH = 729.8 - 794.8 = -65.0 kJ/mol